# Computed conformers of ON[C@@H]1CS[C@@H]2S[C@@H]3[C@H](Cl)[C@@H](F)S[C@H]3[C@@H]21 (isolated molecules, atoms numbered as in the SMILES, hydrogens last, ±0.4 kJ/mol)

conformer: shape, energy above the lowest (kJ/mol)
- 1: H16-O1-N2-C3 -118°; O1-N2-C3-C4 -169°, 0.00
- 2: H16-O1-N2-C3 120°; O1-N2-C3-C4 38°, 3.25
- 3: H16-O1-N2-C3 129°; O1-N2-C3-C4 -71°, 4.90
- 4: H16-O1-N2-C3 127°; O1-N2-C3-C4 179°, 6.04
- 5: H16-O1-N2-C3 -128°; O1-N2-C3-C4 -60°, 12.51